**Enthalpies of isomers, computed (isolated molecules, 298.15 K, ±0.2 kcal/mol)**

C10H20O

isomer	enthalpy above the lowest of these (kcal/mol)
CC(C)(C)[C@@H]1CCCC[C@@H]1O	0.0
CC(C)(C)[C@@H]1CCCC[C@H]1O	0.8

C11H15NOS

isomer	enthalpy above the lowest of these (kcal/mol)
C=CCC/N=C(\Cc1cccs1)OC	0.0
C=CCC/N=C(/Cc1cccs1)OC	4.5

C13H19N3O

isomer	enthalpy above the lowest of these (kcal/mol)
C(=C/[C@@H]1CCCC[C@H]2CCC[C@@H]21)/c1nnon1	0.0
C(=C\[C@@H]1CCCC[C@@H]2CCC[C@@H]21)/c1nnon1	0.2
C(=C/[C@@H]1CCCC[C@H]2CCC[C@H]21)/c1nnon1	0.4
C(=C/[C@@H]1CCCC[C@@H]2CCC[C@@H]21)/c1nnon1	1.3